Computed conformers of NN[C@@H]1CCNC[C@H]2C[C@@H](SCc3cccnn3)C[C@@H]21 (isolated molecules, atoms numbered as in the SMILES, hydrogens last, ±0.4 kJ/mol)

conformer  shape                                                                                                 relative energy (kJ/mol)
1          H21-N1-N2-C3 -152°; N1-N2-C3-C4 -68°; C9-C10-S11-C12 46°; C10-S11-C12-C13 61°; S11-C12-C13-C14 62°    0.0
2          H21-N1-N2-C3 -151°; N1-N2-C3-C4 -69°; C9-C10-S11-C12 -173°; C10-S11-C12-C13 64°; S11-C12-C13-C14 67°  1.3
3          H21-N1-N2-C3 153°; N1-N2-C3-C4 -172°; C9-C10-S11-C12 -174°; C10-S11-C12-C13 65°; S11-C12-C13-C14 76°  7.5
4          H21-N1-N2-C3 160°; N1-N2-C3-C4 -73°; C9-C10-S11-C12 -74°; C10-S11-C12-C13 67°; S11-C12-C13-C14 60°    13.3
5          H21-N1-N2-C3 74°; N1-N2-C3-C4 178°; C9-C10-S11-C12 48°; C10-S11-C12-C13 63°; S11-C12-C13-C14 69°      13.5